# Conformers of CC#CC/C=C\C(C)(C)C, computed (isolated molecules, atoms numbered as in the SMILES, hydrogens last, ±0.4 kJ/mol)

conformer: shape | relative energy (kJ/mol)
- 1: C3-C4-C5-C6 -116°; C5-C6-C7-C8 177° | 0.00
- 2: C3-C4-C5-C6 78°; C5-C6-C7-C8 140° | 1.27
- 3: C3-C4-C5-C6 98°; C5-C6-C7-C8 123° | 2.03
- 4: C3-C4-C5-C6 148°; C5-C6-C7-C8 -126° | 3.40
- 5: C3-C4-C5-C6 100°; C5-C6-C7-C8 -28° | 3.64